Isomers (computed, gas phase, 298.15 K)

C10H11ClO3S (±0.2 kcal/mol)

isomer                           enthalpy above the lowest of these (kcal/mol)
CS(=O)(=O)/C=C(\O)Cc1ccc(Cl)cc1  0.0
CS(=O)(=O)/C=C(/O)Cc1ccc(Cl)cc1  6.8

C9H16O4S2 (±0.2 kcal/mol)

isomer                              enthalpy above the lowest of these (kcal/mol)
CS(=O)(=O)[C@@]12COCC[C@@H]1CCOCS2  0.0
CS(=O)(=O)[C@@]12COCC[C@H]1CCOCS2   0.4

C14H13N7O2 (±1 kcal/mol)

isomer                                          enthalpy above the lowest of these (kcal/mol)
O=C(Nc1ncon1)N(CCc1ccccc1)c1nccnn1              0.0
C=Cc1cc(NC(=O)Nc2cnncc2COC#N)nnc1C              24.1
NN/C(=C/c1[nH]ncc1OC(=O)c1ccccc1)n1ccnn1        28.2
C=Cc1ncc(/N=N/C#Cn2cnc([C@@H](O)C(C)=O)n2)nc1C  75.6